## Bond dissociation enthalpies (computed, isolated molecules, 298.15 K, some bonds left out, ±0.02 eV)

### COc1ccc(C=CCO)cc1

bond: radicals formed; bond dissociation enthalpy (eV)
C-O: methyl radical ([CH3]) + [O]c1ccc(C=CCO)cc1; 2.687
C-O: methoxy radical (C[O]) + OCC=Cc1cc[c]cc1; 4.436
C-C: COc1cc[c]cc1 + [CH]=CCO; 5.116
C-C: [CH]=Cc1ccc(OC)cc1 + [CH2]O; 4.245
C-O: [CH2]C=Cc1ccc(OC)cc1 + hydroxyl radical ([OH]); 3.251
C-H: [CH2]Oc1ccc(C=CCO)cc1 + hydrogen atom ([H]); 4.236
C-H: COc1[c]cc(C=CCO)cc1 + hydrogen atom ([H]); 4.885
C-H: COc1c[c]c(C=CCO)cc1 + hydrogen atom ([H]); 4.865
C-H: COc1ccc([C]=CCO)cc1 + hydrogen atom ([H]); 4.516
C-H: COc1ccc(C=[C]CO)cc1 + hydrogen atom ([H]); 4.747
C-H: COc1ccc(C=C[CH]O)cc1 + hydrogen atom ([H]); 3.331
O-H: COc1ccc(C=CC[O])cc1 + hydrogen atom ([H]); 4.586

### CC(=O)OC1C=C1S

C-C: methyl radical ([CH3]) + O=[C]OC1C=C1S; 4.075
C-O: CC([O])=O + SC1=C[CH]1; 4.061
C-S: CC(=O)OC1[C]=C1 + sulfanyl radical ([SH]); 3.884
C-H: [CH2]C(=O)OC1C=C1S + hydrogen atom ([H]); 4.272
C-H: CC(=O)O[C]1C=C1S + hydrogen atom ([H]); 4.409
C-H: CC(=O)OC1[C]=C1S + hydrogen atom ([H]); 4.838
S-H: CC(=O)OC1C=C1[S] + hydrogen atom ([H]); 3.600

### CN(c1ccccc1S(N)(=O)=O)C(F)F

C-N: methyl radical ([CH3]) + NS(=O)(=O)c1ccccc1[N]C(F)F; 3.233
C-N: C[N]C(F)F + NS(=O)(=O)c1[c]cccc1; 4.378
C-S: CN(c1[c]cccc1)C(F)F + N[S](=O)=O; 3.682
N-S: CN(c1ccccc1[S](=O)=O)C(F)F + amino radical ([NH2]); 3.436
C-N: C[N]c1ccccc1S(N)(=O)=O + F[CH]F; 3.538
C-F: CN([CH]F)c1ccccc1S(N)(=O)=O + fluorine atom ([F]); 5.267
C-H: [CH2]N(c1ccccc1S(N)(=O)=O)C(F)F + hydrogen atom ([H]); 4.122
C-H: CN(c1[c]cccc1S(N)(=O)=O)C(F)F + hydrogen atom ([H]); 4.910
C-H: CN(c1c[c]ccc1S(N)(=O)=O)C(F)F + hydrogen atom ([H]); 4.903
C-H: CN(c1cc[c]cc1S(N)(=O)=O)C(F)F + hydrogen atom ([H]); 4.931
C-H: CN(c1ccc[c]c1S(N)(=O)=O)C(F)F + hydrogen atom ([H]); 4.990
N-H: CN(c1ccccc1S([NH])(=O)=O)C(F)F + hydrogen atom ([H]); 4.721
C-H: CN([C](F)F)c1ccccc1S(N)(=O)=O + hydrogen atom ([H]); 4.372

### COC(C)(O)CO

C-O: methyl radical ([CH3]) + CC([O])(O)CO; 3.666
C-O: methoxy radical (C[O]) + C[C](O)CO; 3.923
C-C: CO[C](O)CO + methyl radical ([CH3]); 3.945
C-O: CO[C](C)CO + hydroxyl radical ([OH]); 4.451
C-C: CO[C](C)O + [CH2]O; 3.807
C-O: [CH2]C(C)(O)OC + hydroxyl radical ([OH]); 4.279
C-H: [CH2]OC(C)(O)CO + hydrogen atom ([H]); 4.183
C-H: [CH2]C(O)(CO)OC + hydrogen atom ([H]); 4.461
O-H: COC(C)([O])CO + hydrogen atom ([H]); 4.688
C-H: COC(C)(O)[CH]O + hydrogen atom ([H]); 4.198
O-H: COC(C)(O)C[O] + hydrogen atom ([H]); 4.668

### CC#CC1CC1S

C-C: methyl radical ([CH3]) + [C]#CC1CC1S; 5.359
C-C: [C]#CC + SC1[CH]C1; 5.777
C-S: CC#CC1[CH]C1 + sulfanyl radical ([SH]); 3.630
C-H: [CH2]C#CC1CC1S + hydrogen atom ([H]); 3.906
C-H: CC#C[C]1CC1S + hydrogen atom ([H]); 4.279
C-H: CC#CC1[CH]C1S + hydrogen atom ([H]); 4.728
C-H: CC#CC1C[C]1S + hydrogen atom ([H]); 4.383
S-H: CC#CC1CC1[S] + hydrogen atom ([H]); 3.617

### COc1ccc2ccc(CO)nc2c1

C-O: methyl radical ([CH3]) + [O]c1ccc2ccc(CO)nc2c1; 2.883
C-O: methoxy radical (C[O]) + OCc1ccc2cc[c]cc2n1; 4.487
C-C: COc1ccc2cc[c]nc2c1 + [CH2]O; 4.230
C-O: [CH2]c1ccc2ccc(OC)cc2n1 + hydroxyl radical ([OH]); 3.692
C-H: [CH2]Oc1ccc2ccc(CO)nc2c1 + hydrogen atom ([H]); 4.266
C-H: COc1[c]cc2ccc(CO)nc2c1 + hydrogen atom ([H]); 4.970
C-H: COc1c[c]c2ccc(CO)nc2c1 + hydrogen atom ([H]); 4.904
C-H: COc1ccc2[c]cc(CO)nc2c1 + hydrogen atom ([H]); 4.881
C-H: COc1ccc2c[c]c(CO)nc2c1 + hydrogen atom ([H]); 4.930
C-H: COc1ccc2ccc([CH]O)nc2c1 + hydrogen atom ([H]); 3.433
O-H: COc1ccc2ccc(C[O])nc2c1 + hydrogen atom ([H]); 4.651
C-H: COc1[c]c2nc(CO)ccc2cc1 + hydrogen atom ([H]); 4.996

### CC(=O)OCC(=O)NCC#N

C-C: methyl radical ([CH3]) + N#CCNC(=O)CO[C]=O; 4.154
C-O: acetyl radical (C[C]=O) + N#CCNC(=O)C[O]; 4.266
C-O: CC([O])=O + [CH2]C(=O)NCC#N; 3.656
C-C: [CH2]OC(C)=O + N#CCN[C]=O; 3.804
C-N: CC(=O)OC[C]=O + N#CC[NH]; 4.240
C-N: CC(=O)OCC([NH])=O + [CH2]C#N; 3.742
C-C: [CH2]NC(=O)COC(C)=O + [C]#N; 4.762
C-H: [CH2]C(=O)OCC(=O)NCC#N + hydrogen atom ([H]); 4.279
C-H: CC(=O)O[CH]C(=O)NCC#N + hydrogen atom ([H]); 4.019
N-H: CC(=O)OCC(=O)[N]CC#N + hydrogen atom ([H]); 4.700
C-H: CC(=O)OCC(=O)N[CH]C#N + hydrogen atom ([H]); 3.678

### Nc1ccnc(-c2ccccc2)n1

C-N: amino radical ([NH2]) + [c]1ccnc(-c2ccccc2)n1; 4.626
C-C: Nc1ccn[c]n1 + phenyl radical ([c]1ccccc1); 5.071
N-H: [NH]c1ccnc(-c2ccccc2)n1 + hydrogen atom ([H]); 4.350
C-H: Nc1[c]cnc(-c2ccccc2)n1 + hydrogen atom ([H]); 4.968
C-H: Nc1c[c]nc(-c2ccccc2)n1 + hydrogen atom ([H]); 4.629
C-H: Nc1ccnc(-c2[c]cccc2)n1 + hydrogen atom ([H]); 4.926
C-H: Nc1ccnc(-c2c[c]ccc2)n1 + hydrogen atom ([H]); 4.880
C-H: Nc1ccnc(-c2cc[c]cc2)n1 + hydrogen atom ([H]); 4.886